Distorted molecules, calculated positions (Å) and forces (kcal/mol/Å, ±0.2). Atoms in the order of the SMILES, hydrogens last

CC#CCOC(=O)OCC(N)=O

Energy above the relaxed shape: 138.4 kcal/mol

C1: at (-1.911, 3.338, -2.171); force (-8.0, -40.7, 441.5)
C2: at (-0.744, 2.741, -1.492); force (61.4, -23.3, -23.1)
C3: at (0.343, 2.225, -1.173); force (-229.3, 102.2, -89.9)
C4: at (1.457, 1.736, -0.752); force (181.3, -99.1, 50.7)
O5: at (1.450, 0.284, -0.462); force (-50.9, 13.3, 38.2)
C6: at (0.709, 0.031, 0.668); force (45.8, 13.8, 55.2)
O7: at (0.374, 0.777, 1.612); force (6.7, -32.7, -81.7)
O8: at (0.750, -1.306, 0.811); force (-20.8, 24.8, -98.1)
C9: at (-0.087, -1.796, 1.764); force (367.1, -201.8, 53.5)
C10: at (-0.050, -3.463, 1.780); force (-21.6, 6.1, -37.5)
N11: at (0.318, -4.049, 0.524); force (-16.3, 31.7, 63.8)
O12: at (-0.439, -4.118, 2.743); force (19.0, 29.8, -33.7)
H13: at (-2.014, 4.485, -1.686); force (1.7, -65.0, -13.0)
H14: at (-1.998, 3.597, -2.976); force (-12.0, 80.2, -375.2)
H15: at (-2.831, 2.791, -1.781); force (23.5, 18.3, -16.6)
H16: at (2.352, 1.697, -1.373); force (-8.9, 17.0, -18.4)
H17: at (1.808, 2.207, 0.118); force (7.5, 16.1, 34.6)
H18: at (-0.864, -1.455, 1.966); force (-289.9, 130.7, 53.4)
H19: at (0.710, -1.559, 2.615); force (-61.5, -21.3, 0.5)
H20: at (0.654, -3.435, -0.203); force (-0.7, -11.2, 1.7)
H21: at (0.260, -5.059, 0.483); force (5.8, 11.2, -6.1)

CC(C)(C)/C=C/C(=O)COc1ccccc1

Energy above the relaxed shape: 57.1 kcal/mol

C1: at (0.364, -1.878, 3.451); force (-55.0, 80.8, 69.7)
C2: at (0.398, -1.613, 1.996); force (18.6, 18.5, -12.3)
C3: at (0.119, -2.942, 1.296); force (-112.2, 89.6, -51.0)
C4: at (1.866, -1.151, 1.602); force (-63.3, 19.7, 58.7)
C5: at (-0.693, -0.586, 1.649); force (56.9, -50.9, 10.2)
C6: at (-0.412, 0.540, 1.009); force (-116.6, -30.6, 36.3)
C7: at (-1.553, 1.369, 0.760); force (-131.7, 59.0, -8.9)
O8: at (-2.801, 1.159, 1.094); force (115.7, 5.2, -22.5)
C9: at (-1.351, 2.745, -0.015); force (-21.8, -9.5, 24.4)
O10: at (-0.175, 2.786, -0.742); force (23.0, 2.1, -8.1)
C11: at (-0.030, 1.953, -1.804); force (-90.2, -34.9, -7.9)
C12: at (1.104, 1.974, -2.493); force (75.2, -1.8, -45.5)
C13: at (1.289, 1.135, -3.690); force (-55.7, 21.7, 69.9)
C14: at (0.261, 0.323, -4.103); force (28.5, 19.4, 2.5)
C15: at (-0.931, 0.384, -3.377); force (-8.4, -77.9, -92.3)
C16: at (-1.139, 1.073, -2.310); force (-6.5, 99.7, 132.0)
H17: at (1.027, -2.578, 3.780); force (43.7, -51.5, 12.2)
H18: at (-0.650, -2.173, 3.835); force (16.9, 1.5, -13.5)
H19: at (0.615, -0.953, 4.146); force (-9.5, -31.6, -37.8)
H20: at (0.756, -3.625, 1.617); force (64.6, -75.7, 23.6)
H21: at (-0.968, -3.246, 1.454); force (32.2, 2.7, 4.2)
H22: at (0.132, -2.696, 0.220); force (11.5, -17.2, 5.1)
H23: at (2.124, -0.240, 2.165); force (0.1, -8.2, -4.5)
H24: at (2.514, -1.928, 1.858); force (27.4, -26.7, 7.3)
H25: at (1.878, -0.953, 0.599); force (7.8, 10.5, -60.5)
H26: at (-1.664, -0.922, 1.957); force (-13.6, 10.0, -3.4)
H27: at (0.487, 0.848, 0.769); force (98.1, 31.2, -29.3)
H28: at (-1.271, 3.583, 0.695); force (2.7, -12.9, 3.4)
H29: at (-2.249, 3.025, -0.604); force (9.0, -16.5, 2.2)
H30: at (1.917, 2.660, -2.119); force (-19.7, -20.6, -15.0)
H31: at (2.199, 1.142, -4.150); force (51.5, 2.0, -28.1)
H32: at (0.411, -0.309, -4.966); force (-7.2, -1.0, 1.0)
H33: at (-1.723, -0.234, -3.764); force (-8.2, -3.5, 1.1)
H34: at (-2.134, 1.079, -1.750); force (35.9, -2.8, -23.3)

CC(C)/C=C/C=C/C=C\Oc1ccccc1

Energy above the relaxed shape: 14.1 kcal/mol

C1: at (-4.076, -4.254, -0.486); force (-41.3, 30.0, -12.2)
C2: at (-3.862, -2.903, 0.235); force (-28.3, 13.0, -49.7)
C3: at (-5.226, -2.292, 0.605); force (16.7, 52.6, -27.8)
C4: at (-3.078, -1.942, -0.652); force (33.3, -12.6, 43.6)
C5: at (-1.848, -1.449, -0.277); force (-67.5, -11.4, -32.1)
C6: at (-1.153, -0.535, -1.106); force (13.5, 12.0, -35.5)
C7: at (0.056, -0.030, -0.785); force (14.0, 19.1, 6.9)
C8: at (0.782, 0.920, -1.627); force (46.0, -12.6, 50.8)
C9: at (2.020, 1.436, -1.312); force (-51.0, -13.3, -18.9)
O10: at (2.672, 1.082, -0.169); force (-18.5, -1.5, -18.9)
C11: at (3.455, 2.043, 0.363); force (25.6, -10.2, 23.6)
C12: at (3.230, 3.397, 0.311); force (-14.2, 32.0, -20.9)
C13: at (4.140, 4.308, 0.889); force (4.7, -29.2, 0.9)
C14: at (5.271, 3.809, 1.555); force (-19.8, -5.8, -3.7)
C15: at (5.467, 2.414, 1.666); force (-7.8, 20.3, -2.3)
C16: at (4.541, 1.547, 1.070); force (40.2, -1.4, 20.5)
H17: at (-4.701, -4.878, 0.157); force (4.9, -4.9, -4.7)
H18: at (-3.156, -4.713, -0.729); force (21.4, -14.6, -2.9)
H19: at (-4.646, -4.086, -1.460); force (15.4, -4.2, 27.5)
H20: at (-3.348, -3.065, 1.129); force (25.8, -6.8, 32.4)
H21: at (-5.788, -2.036, -0.320); force (6.6, -6.5, 10.7)
H22: at (-5.825, -2.940, 1.176); force (-15.4, -19.2, 19.7)
H23: at (-5.097, -1.297, 1.133); force (-2.2, -28.1, -8.3)
H24: at (-3.482, -1.716, -1.614); force (-6.1, 5.3, -11.3)
H25: at (-1.470, -1.709, 0.670); force (13.3, -5.5, 23.1)
H26: at (-1.591, -0.290, -2.118); force (9.5, -5.8, 28.7)
H27: at (0.507, -0.253, 0.197); force (-6.6, -0.2, -13.7)
H28: at (0.384, 1.158, -2.557); force (-13.9, 11.6, -33.3)
H29: at (2.493, 2.142, -1.990); force (5.2, -2.9, 7.1)
H30: at (2.370, 3.776, -0.276); force (12.9, -5.6, 13.8)
H31: at (3.949, 5.365, 0.804); force (1.1, 1.4, 1.2)
H32: at (5.932, 4.506, 2.031); force (8.2, 2.1, 2.1)
H33: at (6.343, 2.065, 2.229); force (-13.1, -2.1, -9.4)
H34: at (4.768, 0.485, 1.165); force (-12.7, 5.0, -6.7)

C=C(C#N)CO/C=C\C(F)F

Energy above the relaxed shape: 33.8 kcal/mol

C1: at (1.326, 0.220, 1.477); force (42.0, 49.1, 83.9)
C2: at (0.994, 1.416, 0.988); force (2.1, 24.7, 14.2)
C3: at (1.369, 2.684, 1.601); force (-2.1, -27.8, 3.0)
N4: at (1.692, 3.688, 2.072); force (0.9, 9.5, 1.8)
C5: at (0.275, 1.640, -0.279); force (83.5, -70.7, -80.0)
O6: at (-0.026, 0.297, -0.918); force (-36.7, 51.0, 49.0)
C7: at (-1.194, -0.179, -0.318); force (-8.1, -83.1, -37.2)
C8: at (-1.567, -1.535, -0.623); force (-11.7, 165.2, 103.0)
C9: at (-0.721, -2.361, -1.327); force (83.2, -68.3, -48.1)
F10: at (-0.174, -3.446, -0.573); force (-18.5, 25.8, -7.4)
F11: at (-1.490, -2.911, -2.259); force (-20.2, -36.0, -35.4)
H12: at (1.115, -0.628, 0.949); force (-13.4, -48.3, -24.4)
H13: at (1.881, 0.152, 2.513); force (-26.7, 2.1, -55.5)
H14: at (0.974, 2.098, -1.045); force (-12.0, -10.7, 21.5)
H15: at (-0.521, 2.274, -0.285); force (-60.9, 30.9, 11.1)
H16: at (-1.798, 0.532, 0.298); force (13.5, -18.7, -16.1)
H17: at (-2.460, -1.898, -0.138); force (0.2, -5.7, -5.7)
H18: at (0.165, -1.990, -1.890); force (-15.0, 10.9, 22.4)

CO[C@@](C)(O)CCO

Energy above the relaxed shape: 119.8 kcal/mol

C1: at (1.173, 0.868, 1.684); force (146.5, 92.4, 185.5)
O2: at (0.916, 0.230, 0.693); force (-39.8, -127.7, -261.8)
C3: at (-0.464, -0.194, 0.425); force (101.5, -48.6, -37.9)
C4: at (-0.643, -1.259, 1.472); force (-158.1, 23.3, -19.2)
O5: at (-1.212, 0.853, 0.478); force (-91.2, 113.4, -23.8)
C6: at (-0.469, -0.736, -0.994); force (175.5, -70.6, 10.1)
C7: at (0.212, -0.012, -2.061); force (-34.5, 74.9, -42.4)
O8: at (-0.843, 1.179, -2.239); force (135.5, 52.9, -60.6)
H9: at (2.340, 1.328, 1.563); force (-67.4, -22.5, 16.4)
H10: at (0.542, 1.633, 1.948); force (-36.7, 57.3, 7.8)
H11: at (1.144, 0.195, 2.533); force (17.1, 1.6, 31.9)
H12: at (-1.766, -1.777, 1.092); force (72.4, 24.8, 37.2)
H13: at (0.078, -1.988, 1.612); force (34.2, -25.2, -6.4)
H14: at (-0.834, -0.676, 2.387); force (-3.0, -16.8, -0.4)
H15: at (-1.272, 1.457, -0.419); force (17.7, -63.1, 60.0)
H16: at (-1.320, -1.094, -1.329); force (-102.2, -32.5, -26.5)
H17: at (0.315, -1.658, -1.186); force (-43.3, 22.8, 38.4)
H18: at (0.108, -0.441, -3.127); force (15.0, 0.0, 46.7)
H19: at (1.273, 0.394, -1.824); force (-45.9, -15.9, -7.0)
H20: at (-0.062, 1.791, -2.799); force (-93.3, -40.5, 52.1)

O/C=C/c1cccc(Cl)c1

Energy above the relaxed shape: 9.6 kcal/mol

O1: at (0.319, 3.301, 2.067); force (1.6, 10.0, 1.5)
C2: at (0.495, 2.064, 1.552); force (-57.2, 1.3, -48.4)
C3: at (-0.246, 1.573, 0.498); force (48.8, 9.7, 49.3)
C4: at (-0.079, 0.245, -0.013); force (-30.4, -32.8, -37.5)
C5: at (1.006, -0.594, 0.223); force (6.2, 30.5, 12.7)
C6: at (1.109, -1.844, -0.290); force (-22.8, -59.6, -33.4)
C7: at (0.068, -2.412, -1.101); force (19.3, 72.7, 37.2)
C8: at (-1.002, -1.543, -1.345); force (-5.5, -68.2, -36.2)
Cl9: at (-2.290, -2.194, -2.408); force (12.3, 11.4, 12.9)
C10: at (-1.093, -0.292, -0.879); force (-18.2, 71.3, 30.5)
H11: at (-0.328, 3.806, 1.548); force (8.6, -10.5, 4.5)
H12: at (1.163, 1.465, 2.100); force (18.8, -9.4, 13.6)
H13: at (-0.961, 2.195, 0.038); force (-18.2, 15.1, -10.2)
H14: at (1.825, -0.188, 0.775); force (10.4, 0.8, 8.3)
H15: at (1.975, -2.479, -0.107); force (-1.9, 8.3, 1.6)
H16: at (0.149, -3.339, -1.562); force (1.0, -33.1, -12.3)
H17: at (-2.005, 0.328, -1.117); force (27.2, -17.5, 6.0)